**Geometry, calculated (gas phase, Å, at the energy minimum)**

21
C6H11NO2S
H -2.99 0.02 0.41
N -2.67 0.79 -0.15
H -0.69 -2.31 -0.88
C 1.56 1.76 -0.75
H -1.10 2.06 -0.53
S -0.57 -1.16 1.18
C 1.10 0.81 0.31
O -1.99 -1.35 1.40
C -0.07 -2.39 0.01
H -0.23 -3.35 0.50
C -1.35 1.10 -0.10
C 2.02 0.33 -0.78
H 3.04 0.11 -0.52
H -3.31 1.54 -0.31
C -0.32 0.36 0.37
H 0.98 -2.25 -0.22
H 1.59 -0.30 -1.55
O 0.32 -1.25 2.29
H 1.57 0.92 1.28
H 0.86 2.07 -1.51
H 2.27 2.52 -0.46

Structure: CS(=O)(=O)/C(=C\N)C1CC1

31
C12H13NO4S
C -0.79 0.38 -1.42
H -0.07 -1.98 2.87
O 0.04 -0.76 -5.89
H -2.28 0.22 -2.96
C 1.04 -0.30 -3.42
C 1.48 -0.03 -2.13
C -0.97 -1.53 2.49
H 1.72 -0.56 -4.21
H -1.83 -1.57 3.15
C 0.52 0.31 1.41
C -0.82 -0.27 1.66
H -0.47 1.24 4.01
C -0.32 -0.20 -3.68
H 2.12 0.95 0.26
H -1.49 0.67 -0.65
H 0.98 2.04 4.66
C -1.24 0.14 -2.71
O 1.70 -0.48 3.61
N -0.80 -0.47 -5.05
H -2.24 -1.66 0.66
O -2.00 -0.38 -5.25
C 0.43 1.78 3.76
C -1.22 -1.57 1.01
O 2.64 1.48 2.42
H 0.22 2.67 3.17
H -1.61 0.46 1.78
S 1.50 0.72 2.84
C 1.11 0.55 0.23
H -0.48 -2.06 0.40
C 0.58 0.29 -1.11
H 2.53 -0.09 -1.90

Structure: CS(=O)(=O)/C(=C/c1ccc([N+](=O)[O-])cc1)C1CC1

29
C12H14O2S
C 0.81 0.54 -0.62
H 1.70 0.91 -1.12
C 0.09 2.87 -0.35
C -0.88 3.85 -0.18
H 1.24 -2.70 -2.36
H 1.13 3.15 -0.41
H -1.91 0.14 -0.50
C 0.85 -0.74 -0.20
H -0.32 -3.07 2.10
H -1.81 -1.04 2.00
C -0.19 -1.49 0.55
H 2.64 -3.61 -1.72
H -0.35 0.03 2.15
O 2.94 -2.08 0.64
C -1.62 1.17 -0.39
O 3.13 -0.83 -1.49
H -3.63 1.87 -0.23
H -0.59 4.89 -0.10
C -2.59 2.15 -0.25
C 1.76 -3.03 -1.46
H 1.14 -1.98 2.26
H 1.11 -3.60 -0.81
H -0.88 -2.04 -0.06
S 2.35 -1.61 -0.58
C -0.76 -0.91 1.82
C 0.13 -2.11 1.89
H -2.99 4.25 -0.01
C -2.23 3.49 -0.13
C -0.26 1.52 -0.44

Structure: CS(=O)(=O)/C(=C/c1ccccc1)C1CC1

29
C12H14O2S
C -0.06 -2.50 -0.09
H -0.35 -3.47 0.33
H 0.22 0.15 2.12
C 2.35 -0.09 2.36
H 0.12 -2.59 -1.16
H 0.81 -2.11 0.43
H -2.85 2.34 -2.62
C -3.35 1.32 -0.71
C 0.07 0.72 -0.55
C -2.44 2.05 -1.67
H 4.48 -0.29 2.30
H -1.73 2.73 -1.24
O -1.63 -1.25 1.57
C -2.25 0.58 -1.44
H 2.28 -0.30 3.42
C 1.19 0.16 1.63
H -3.20 1.50 0.34
C 1.26 0.43 0.26
H -2.59 -0.09 -2.21
C 3.67 0.19 0.37
C -1.10 0.08 -0.65
S -1.47 -1.47 0.16
H -4.36 1.12 -1.01
O -2.54 -2.06 -0.58
C 2.52 0.46 -0.36
H 4.63 0.21 -0.12
C 3.59 -0.09 1.73
H 2.58 0.68 -1.41
H 0.16 1.60 -1.18

Structure: CS(=O)(=O)/C(=C\c1ccccc1)C1CC1

21
C6H9NO4S
C 1.41 -0.05 -2.27
O -0.85 2.66 -0.59
H 0.42 -1.94 -1.71
N -0.15 1.82 -0.06
C -0.03 0.22 -1.91
H 1.80 0.43 -3.16
H 0.94 0.43 2.58
C -0.80 -0.49 0.37
S -1.26 -0.20 2.05
H -0.58 0.87 -2.58
O -2.09 -1.30 2.42
O 0.76 2.02 0.73
H 0.01 -0.19 3.98
C 0.38 -1.13 -2.41
H 0.06 -1.39 -3.41
H -0.98 -1.51 0.04
H 2.11 -0.13 -1.45
C -0.37 0.42 -0.49
O -1.73 1.15 2.17
C 0.26 -0.34 2.93
H 0.67 -1.34 2.78

Structure: CS(=O)(=O)/C=C(/C1CC1)[N+](=O)[O-]

22
C7H11ClO2S
H 0.21 -1.84 -1.24
H 0.67 -1.74 2.81
H 1.15 -2.48 1.25
C -0.43 2.32 -1.66
O -1.39 -2.53 0.09
H -0.02 2.92 -2.45
Cl 2.45 -1.13 -1.04
C -0.54 -0.11 0.69
S -1.07 -1.70 1.22
H -0.99 2.59 0.47
C 0.70 -0.88 -1.35
H 0.39 3.64 -0.06
C 0.18 0.16 -0.41
H 1.58 1.69 -1.02
H 0.62 -0.53 -2.38
C -0.19 2.75 -0.24
C 0.36 -2.38 1.99
C 0.53 1.56 -0.78
O -2.06 -1.47 2.24
H 0.07 -3.36 2.37
H -0.86 0.67 1.37
H -1.38 1.85 -1.87

Structure: CS(=O)(=O)/C=C(\CCl)C1CC1